**Conformers, calculated (isolated molecules, atoms numbered as in the SMILES, hydrogens last, machine-learned potential, ±0.004 eV)**

Fc1nnnn1/C=N\c1ncnc2ccccc12:

conformer: shape | energy above the lowest (eV)
1: N5-N6-C7-N8 156°; C7-N8-C9-N10 -52° | 0.000
2: N5-N6-C7-N8 162°; C7-N8-C9-N10 108° | 0.084

COC(=O)[C@H]1CCCC[C@@H]1CN:

1: C1-O2-C3-O4 -4°; O2-C3-C5-C6 102°; C9-C10-C11-N12 -177°; C10-C11-N12-H28 -61°; C3 on C5 equatorial; C11 on C10 equatorial | 0.000
2: C1-O2-C3-O4 -1°; O2-C3-C5-C6 135°; C9-C10-C11-N12 -67°; C10-C11-N12-H28 162°; C3 on C5 equatorial; C11 on C10 equatorial | 0.010
3: C1-O2-C3-O4 1°; O2-C3-C5-C6 -42°; C9-C10-C11-N12 -69°; C10-C11-N12-H28 -83°; C3 on C5 equatorial; C11 on C10 equatorial | 0.014
4: C1-O2-C3-O4 0°; O2-C3-C5-C6 -69°; C9-C10-C11-N12 65°; C10-C11-N12-H28 70°; C3 on C5 equatorial; C11 on C10 equatorial | 0.059
5: C1-O2-C3-O4 -3°; O2-C3-C5-C6 128°; C9-C10-C11-N12 173°; C10-C11-N12-H28 89°; C3 on C5 equatorial; C11 on C10 equatorial | 0.091

CC(=O)OCOC(=O)[C@H](N)Cc1ccccc1:

1: C1-C2-O4-C5 178°; C2-O4-C5-O6 -83°; O4-C5-O6-C7 -85°; C5-O6-C7-O8 5°; O6-C7-C9-N10 -140° | 0.000
2: C1-C2-O4-C5 -177°; C2-O4-C5-O6 175°; O4-C5-O6-C7 -81°; C5-O6-C7-O8 0°; O6-C7-C9-N10 -174° | 0.011
3: C1-C2-O4-C5 -179°; C2-O4-C5-O6 78°; O4-C5-O6-C7 -155°; C5-O6-C7-O8 -2°; O6-C7-C9-N10 -132° | 0.025
4: C1-C2-O4-C5 -177°; C2-O4-C5-O6 177°; O4-C5-O6-C7 -83°; C5-O6-C7-O8 4°; O6-C7-C9-N10 -138° | 0.031
5: C1-C2-O4-C5 -175°; C2-O4-C5-O6 77°; O4-C5-O6-C7 81°; C5-O6-C7-O8 7°; O6-C7-C9-N10 46° | 0.044

O=C(O)CCC=C=CCc1ccccc1:

1: O1-C2-O3-H16 -5°; O1-C2-C4-C5 26°; C2-C4-C5-C6 68°; C4-C5-C6-C7 -11°; C7-C8-C9-C10 113° | 0.000
2: O1-C2-O3-H16 1°; O1-C2-C4-C5 136°; C2-C4-C5-C6 -60°; C4-C5-C6-C7 -107°; C7-C8-C9-C10 -13° | 0.110
3: O1-C2-O3-H16 0°; O1-C2-C4-C5 -3°; C2-C4-C5-C6 180°; C4-C5-C6-C7 1°; C7-C8-C9-C10 -118° | 0.132
4: O1-C2-O3-H16 0°; O1-C2-C4-C5 8°; C2-C4-C5-C6 67°; C4-C5-C6-C7 115°; C7-C8-C9-C10 -119° | 0.138
5: O1-C2-O3-H16 1°; O1-C2-C4-C5 28°; C2-C4-C5-C6 72°; C4-C5-C6-C7 -107°; C7-C8-C9-C10 119° | 0.159

C=C[C@H](S/C=C/C(N)=O)C(N)=O:

1: C1-C2-C3-S4 -118°; C2-C3-S4-C5 -177°; C3-S4-C5-C6 177°; C5-C6-C7-N8 180°; C6-C7-N8-H19 175° | 0.000
2: C1-C2-C3-S4 -110°; C2-C3-S4-C5 68°; C3-S4-C5-C6 -174°; C5-C6-C7-N8 -178°; C6-C7-N8-H19 10° | 0.004
3: C1-C2-C3-S4 -107°; C2-C3-S4-C5 -70°; C3-S4-C5-C6 168°; C5-C6-C7-N8 179°; C6-C7-N8-H19 -174° | 0.016
4: C1-C2-C3-S4 -113°; C2-C3-S4-C5 70°; C3-S4-C5-C6 170°; C5-C6-C7-N8 -179°; C6-C7-N8-H19 174° | 0.017
5: C1-C2-C3-S4 -109°; C2-C3-S4-C5 -69°; C3-S4-C5-C6 -173°; C5-C6-C7-N8 -17°; C6-C7-N8-H19 -23° | 0.035

CP(C)O[C@H](c1cnsc1)[C@H](CO)c1cn(CN)nn1:

1: C1-P2-O4-C5 -112°; P2-O4-C5-C6 -100°; O4-C5-C6-C7 -44°; O4-C5-C11-C12 -58°; C5-C11-C12-O13 -54°; hydrogen bond O13-H···N20 2.07 Å | 0.000
2: C1-P2-O4-C5 -157°; P2-O4-C5-C6 -145°; O4-C5-C6-C7 -23°; O4-C5-C11-C12 -156°; C5-C11-C12-O13 -63°; hydrogen bond O13-H···N20 2.05 Å | 0.085
3: C1-P2-O4-C5 -144°; P2-O4-C5-C6 -85°; O4-C5-C6-C7 154°; O4-C5-C11-C12 -65°; C5-C11-C12-O13 171° | 0.108
4: C1-P2-O4-C5 -55°; P2-O4-C5-C6 -96°; O4-C5-C6-C7 -32°; O4-C5-C11-C12 -175°; C5-C11-C12-O13 55° | 0.135
5: C1-P2-O4-C5 -144°; P2-O4-C5-C6 -83°; O4-C5-C6-C7 150°; O4-C5-C11-C12 -61°; C5-C11-C12-O13 173° | 0.142